Calculated deprotonation enthalpies (gas phase, 298.15 K, machine-learned potential, ±0.02 eV)

**O=C(O)N(F)Br**

ion formed: atom; deprotonation enthalpy (eV)
O=C([O-])N(F)Br: O; 13.854

**Cc1cccc(C(=O)OCCO)c1**

Cc1cccc(C(=O)OCC[O-])c1: O; 16.054